**Calculated isomers (gas phase, 298.15 K)**

C7H17N3O (±0.9 kJ/mol)

{"isomer": "CCO[C@@H]1CCC[C@@H](NN)N1", "delta_h_relative_to_the_lowest_isomer_listed_kj_per_mol": 0}
{"isomer": "CCO[C@@H]1CCC[C@H](NN)N1", "delta_h_relative_to_the_lowest_isomer_listed_kj_per_mol": 2}

C16H22O2 (±3 kJ/mol)

{"isomer": "CC(C)[C@@H]1CCCC[C@@H]1OC(=O)c1ccccc1", "delta_h_relative_to_the_lowest_isomer_listed_kj_per_mol": 0}
{"isomer": "C=C[C@@H](OC(=O)Cc1ccc(C)cc1)C(C)(C)C", "delta_h_relative_to_the_lowest_isomer_listed_kj_per_mol": 73}
{"isomer": "C=C[C@@H](OC(=O)CCc1ccccc1)C(C)(C)C", "delta_h_relative_to_the_lowest_isomer_listed_kj_per_mol": 76}
{"isomer": "C=C[C@@H](Cc1ccccc1)OC(=O)CC(C)(C)C", "delta_h_relative_to_the_lowest_isomer_listed_kj_per_mol": 79}
{"isomer": "COC(C)(C)c1ccc2c(c1C(C)=O)CCCC2", "delta_h_relative_to_the_lowest_isomer_listed_kj_per_mol": 90}
{"isomer": "Cc1ccc(C[C@@H](C)OC(=O)CC2CCC2)cc1", "delta_h_relative_to_the_lowest_isomer_listed_kj_per_mol": 94}
{"isomer": "COc1ccc([C@@H]2CC[C@H](C(C)(C)C)C2=O)cc1", "delta_h_relative_to_the_lowest_isomer_listed_kj_per_mol": 96}
{"isomer": "COc1ccccc1CC(=O)C1CCCCCC1", "delta_h_relative_to_the_lowest_isomer_listed_kj_per_mol": 118}
{"isomer": "CC(=O)[C@@H]1CCC[C@@H](OCc2ccccc2)CC1", "delta_h_relative_to_the_lowest_isomer_listed_kj_per_mol": 119}
{"isomer": "CO[C@@H]1CCC[C@H](CC(=O)c2ccccc2)CC1", "delta_h_relative_to_the_lowest_isomer_listed_kj_per_mol": 124}
{"isomer": "C=C[C@@H](CCO)C[C@H](C=C)c1ccc(OC)cc1", "delta_h_relative_to_the_lowest_isomer_listed_kj_per_mol": 255}
{"isomer": "C=C[C@@H](COC)C[C@H](C=C)c1ccc(OC)cc1", "delta_h_relative_to_the_lowest_isomer_listed_kj_per_mol": 294}

C5H11ClO (±1.4 kJ/mol)

{"isomer": "CC(C)(Cl)CCO", "delta_h_relative_to_the_lowest_isomer_listed_kj_per_mol": 0}
{"isomer": "C[C@@H](Cl)CCCO", "delta_h_relative_to_the_lowest_isomer_listed_kj_per_mol": 9}
{"isomer": "C[C@@H](CO)CCCl", "delta_h_relative_to_the_lowest_isomer_listed_kj_per_mol": 18}
{"isomer": "COC(C)(C)CCl", "delta_h_relative_to_the_lowest_isomer_listed_kj_per_mol": 42}
{"isomer": "CO[C@@H](C)CCCl", "delta_h_relative_to_the_lowest_isomer_listed_kj_per_mol": 46}

C5H12BrN3O5S (±1 kJ/mol)

{"isomer": "NS(=O)(=O)[C@@H]1OCNC[C@H](Br)[C@@]1(O)NO", "delta_h_relative_to_the_lowest_isomer_listed_kj_per_mol": 0}
{"isomer": "NS(=O)(=O)[C@@H]1OCNC[C@@H](Br)[C@@]1(O)NO", "delta_h_relative_to_the_lowest_isomer_listed_kj_per_mol": 0}
{"isomer": "NS(=O)(=O)[C@@H]1OCNC[C@@H](Br)[C@]1(O)NO", "delta_h_relative_to_the_lowest_isomer_listed_kj_per_mol": 1}
{"isomer": "NS(=O)(=O)[C@@H]1OCNC[C@H](Br)[C@]1(O)NO", "delta_h_relative_to_the_lowest_isomer_listed_kj_per_mol": 4}

C14H15F3O (±1.2 kJ/mol)

{"isomer": "COC/C=C(\\c1ccc(C(F)(F)F)cc1)C1CC1", "delta_h_relative_to_the_lowest_isomer_listed_kj_per_mol": 0}
{"isomer": "COC/C=C(/c1ccc(C(F)(F)F)cc1)C1CC1", "delta_h_relative_to_the_lowest_isomer_listed_kj_per_mol": 3}

C11H15NO2 (±1 kJ/mol)

{"isomer": "COc1ccc([C@@H](O)/C=C\\CN)cc1", "delta_h_relative_to_the_lowest_isomer_listed_kj_per_mol": 0}
{"isomer": "COc1ccc([C@@H](O)/C=C/CN)cc1", "delta_h_relative_to_the_lowest_isomer_listed_kj_per_mol": 1}